Conformers (computed, isolated molecules, atoms numbered as in the SMILES, hydrogens last, from a machine-learned potential, ±0.1 kcal/mol)

C#C/C=C/C=N\C:

conformer	shape	relative energy (kcal/mol)
1	C3-C4-C5-N6 -180°	0.00
2	C3-C4-C5-N6 -42°	3.43

C#C/C=C\C=N\C:

conformer	shape	relative energy (kcal/mol)
1	C3-C4-C5-N6 -180°	0.00
2	C3-C4-C5-N6 -3°	5.03

C#C/C=C/C=N/C(=O)O:

conformer	shape	relative energy (kcal/mol)
1	C3-C4-C5-N6 180°; C5-N6-C7-O8 -1°; N6-C7-O9-H14 0°	0.00
2	C3-C4-C5-N6 -180°; C5-N6-C7-O8 0°; N6-C7-O9-H14 -180°	0.05
3	C3-C4-C5-N6 0°; C5-N6-C7-O8 -1°; N6-C7-O9-H14 180°	2.06
4	C3-C4-C5-N6 1°; C5-N6-C7-O8 -1°; N6-C7-O9-H14 0°	2.33

C#C/C=C/C=N\C(=O)O:

conformer	shape	relative energy (kcal/mol)
1	C3-C4-C5-N6 -178°; C5-N6-C7-O8 -76°; N6-C7-O9-H14 175°	0.00
2	C3-C4-C5-N6 179°; C5-N6-C7-O8 49°; N6-C7-O9-H14 -2°	1.44
3	C3-C4-C5-N6 180°; C5-N6-C7-O8 0°; N6-C7-O9-H14 180°	2.81
4	C3-C4-C5-N6 -35°; C5-N6-C7-O8 93°; N6-C7-O9-H14 -175°	3.10
5	C3-C4-C5-N6 -34°; C5-N6-C7-O8 -81°; N6-C7-O9-H14 172°	3.76

C#C/C=C\C=N\C(=O)O:

conformer	shape	relative energy (kcal/mol)
1	C3-C4-C5-N6 -180°; C5-N6-C7-O8 1°; N6-C7-O9-H14 0°	0.00
2	C3-C4-C5-N6 -180°; C5-N6-C7-O8 -1°; N6-C7-O9-H14 180°	0.02
3	C3-C4-C5-N6 1°; C5-N6-C7-O8 -6°; N6-C7-O9-H14 0°	4.20
4	C3-C4-C5-N6 2°; C5-N6-C7-O8 40°; N6-C7-O9-H14 -179°	4.22

C#C/C=C/C=N/C(N)=O:

conformer	shape	relative energy (kcal/mol)
1	C3-C4-C5-N6 -180°; C5-N6-C7-N8 -179°; N6-C7-N8-H14 -179°	0.00
2	C3-C4-C5-N6 0°; C5-N6-C7-N8 179°; N6-C7-N8-H14 1°	2.28